Bond dissociation enthalpy by substituent (calculated, gas phase, 298.15 K, ±1.9 kJ/mol)

substituent: molecule | product | bond dissociation enthalpy (kJ/mol)
- formyl: O=CNC(=S)NCF | O=C[N]C(=S)NCF + [H] | 393
- hydroxymethyl: OCNC(=S)NCF | OC[N]C(=S)NCF + [H] | 424
- dimethylamino: CN(C)NC(=S)NCF | CN(C)[N]C(=S)NCF + [H] | 353
- ethyl: CCNC(=S)NCF | CC[N]C(=S)NCF + [H] | 408
- nitro: O=[N+]([O-])NC(=S)NCF | O=[N+]([O-])[N]C(=S)NCF + [H] | 370
- phenyl: FCNC(=S)Nc1ccccc1 | FCNC(=S)[N]c1ccccc1 + [H] | 379
- amino: NNC(=S)NCF | N[N]C(=S)NCF + [H] | 323
- H: NC(=S)NCF | [NH]C(=S)NCF + [H] | 407